# Isomers, calculated (gas phase, 298.15 K, machine-learned potential, ±0.4 kcal/mol)

## C3H7N3O2

isomer: relative enthalpy (kcal/mol)
NC[N@]1C[C@H]1[N+](=O)[O-]: 6.6
NC[C@H]1N[C@@H]1[N+](=O)[O-]: 0.0

## C8H12OS

C=CCC(=C)CO/C=C\S: 27.4
C=C(/C=C/SC)CC(C)=O: 0.0